Reaction enthalpies from bond strengths (calculated, gas phase, 298.15 K, bond dissociation enthalpies in kcal/mol, machine-learned potential, ±0.6 kcal/mol)

CC(C)c1cccc2cc([N+](=O)[O-])[nH]c12 + N (ammonia) → CN (methylamine) + CCc1cccc2cc([N+](=O)[O-])[nH]c12: ΔH 11.5 kcal/mol
  broken: C-C in CC(C)c1cccc2cc([N+](=O)[O-])[nH]c12 75.1, N-H in N (ammonia) 107.2
  formed: C-N in CN (methylamine) 84.2, C-H in CCc1cccc2cc([N+](=O)[O-])[nH]c12 86.6

CC(C)C=NOC(=O)CC(N)=O + N (ammonia) → NC=NOC(=O)CC(N)=O + CCC (propane): ΔH -0.2 kcal/mol
  broken: C-C in CC(C)C=NOC(=O)CC(N)=O 96.5, N-H in N (ammonia) 107.2
  formed: C-N in NC=NOC(=O)CC(N)=O 105.5, C-H in CCC (propane) 98.4

Nc1ccc(COCOCCF)cc1 + N (ammonia) → NF + CCOCOCc1ccc(N)cc1: ΔH 48.1 kcal/mol
  broken: F-C in Nc1ccc(COCOCCF)cc1 113.0, N-H in N (ammonia) 107.2
  formed: F-N in NF 69.7, C-H in CCOCOCc1ccc(N)cc1 102.4